# Calculated vibrations (isolated molecules, harmonic)

## c1cc2c(O[C@H]3CCc4nncnc4C3)ccnc2nn1, C14H12N6O

Vibrational wavenumbers, cm⁻¹: 21, 36, 42, 97, 115, 136, 181, 186, 248, 254, 284, 320, 354, 399, 408, 427, 473, 482, 490, 520, 531, 548, 571, 614, 617, 640, 688, 706, 735, 762, 789, 822, 841, 850, 858, 861, 878, 882, 927, 956, 975, 982, 982, 993, 1023, 1033, 1060, 1074, 1087, 1110, 1130, 1138, 1153, 1192, 1208, 1217, 1232, 1258, 1273, 1275, 1312, 1332, 1340, 1351, 1382, 1390, 1398, 1411, 1414, 1440, 1452, 1456, 1465, 1481, 1496, 1528, 1573, 1582, 1590, 1626, 1658, 3046, 3050, 3054, 3064, 3109, 3113, 3114, 3163, 3204, 3208, 3219, 3224
Zero-point energy: 665.1 kJ/mol
Entropy at 298.15 K (vibrations below 60 cm^-1 counted as 60): 520.8 J/(mol K)
Rotational constants (GHz): 0.648, 0.188, 0.163

## c1cc2c(S[C@H]3CCO[C@H]4CCOC[C@@H]4N3)c3c(cc2nn1)CC3, C18H21N3O2S

Vibrational wavenumbers, cm⁻¹: 13, 30, 45, 64, 84, 106, 130, 134, 151, 172, 188, 214, 247, 258, 275, 291, 316, 335, 351, 394, 397, 414, 415, 440, 444, 458, 490, 507, 530, 552, 573, 585, 619, 625, 665, 672, 729, 748, 782, 794, 813, 818, 844, 851, 864, 880, 898, 908, 910, 943, 946, 954, 973, 997, 1013, 1021, 1033, 1039, 1048, 1077, 1081, 1097, 1103, 1118, 1119, 1140, 1161, 1181, 1184, 1193, 1197, 1200, 1206, 1215, 1219, 1252, 1261, 1268, 1285, 1286, 1293, 1298, 1312, 1324, 1334, 1351, 1364, 1370, 1382, 1390, 1405, 1411, 1421, 1424, 1434, 1448, 1462, 1480, 1482, 1486, 1501, 1512, 1517, 1524, 1526, 1593, 1628, 1663, 2982, 2986, 2988, 3001, 3003, 3050, 3053, 3072, 3073, 3077, 3079, 3084, 3104, 3106, 3117, 3123, 3137, 3190, 3209, 3210, 3502
Zero-point energy: 976.8 kJ/mol
Entropy at 298.15 K (vibrations below 60 cm^-1 counted as 60): 604.8 J/(mol K)
Rotational constants (GHz): 0.410, 0.150, 0.123

## c1cc2c(S[C@H]3CCO[C@@H]4CCOC[C@H]4N3)c3c(cc2nn1)CC3, C18H21N3O2S

Vibrational wavenumbers, cm⁻¹: 16, 25, 36, 76, 94, 112, 128, 134, 150, 172, 193, 217, 248, 277, 294, 299, 305, 325, 358, 370, 390, 404, 423, 430, 443, 480, 499, 520, 526, 535, 543, 608, 619, 634, 662, 665, 695, 762, 775, 794, 808, 832, 844, 853, 858, 891, 899, 904, 916, 951, 953, 974, 981, 988, 1016, 1024, 1038, 1043, 1050, 1070, 1079, 1097, 1109, 1125, 1135, 1137, 1158, 1169, 1182, 1186, 1196, 1200, 1204, 1210, 1216, 1222, 1253, 1260, 1282, 1290, 1295, 1298, 1311, 1321, 1324, 1348, 1366, 1375, 1376, 1386, 1396, 1407, 1420, 1422, 1423, 1451, 1463, 1480, 1481, 1486, 1495, 1498, 1504, 1512, 1522, 1593, 1624, 1662, 2927, 2969, 2983, 3002, 3038, 3044, 3052, 3062, 3065, 3076, 3091, 3104, 3104, 3116, 3117, 3118, 3134, 3192, 3210, 3212, 3503
Zero-point energy: 976.1 kJ/mol
Entropy at 298.15 K (vibrations below 60 cm^-1 counted as 60): 602.4 J/(mol K)
Rotational constants (GHz): 0.394, 0.130, 0.117

## c1cc2c(S[C@H]3CCO[C@@H]4CCOC[C@@H]4N3)c3c(cc2nn1)CC3, C18H21N3O2S

Vibrational wavenumbers, cm⁻¹: 16, 33, 42, 69, 98, 112, 132, 152, 161, 178, 196, 231, 262, 274, 278, 297, 300, 319, 350, 384, 414, 420, 436, 441, 447, 457, 494, 525, 530, 554, 578, 619, 627, 660, 666, 673, 690, 717, 748, 795, 812, 828, 850, 851, 863, 878, 879, 888, 908, 943, 946, 948, 974, 996, 998, 1017, 1032, 1039, 1047, 1054, 1059, 1077, 1084, 1095, 1119, 1131, 1154, 1176, 1182, 1185, 1196, 1198, 1203, 1214, 1227, 1246, 1250, 1265, 1285, 1289, 1295, 1308, 1319, 1325, 1347, 1364, 1372, 1374, 1384, 1396, 1399, 1407, 1417, 1420, 1423, 1448, 1464, 1479, 1480, 1480, 1497, 1500, 1511, 1517, 1524, 1593, 1628, 1662, 2980, 2983, 2999, 3035, 3042, 3044, 3060, 3072, 3076, 3079, 3090, 3098, 3105, 3114, 3121, 3121, 3135, 3192, 3210, 3210, 3550
Zero-point energy: 977.4 kJ/mol
Entropy at 298.15 K (vibrations below 60 cm^-1 counted as 60): 598.2 J/(mol K)
Rotational constants (GHz): 0.346, 0.167, 0.149

## c1cc2c([nH]1)[C@H](CNc1ccc3c(c1)OCCC3)OCC2, C17H20N2O2

Vibrational wavenumbers, cm⁻¹: 19, 28, 48, 81, 98, 113, 151, 168, 179, 225, 237, 246, 300, 317, 326, 344, 402, 435, 448, 458, 478, 496, 505, 543, 558, 570, 629, 634, 654, 669, 685, 701, 719, 721, 747, 750, 777, 813, 851, 861, 886, 887, 895, 927, 946, 954, 957, 975, 1015, 1028, 1033, 1075, 1083, 1090, 1098, 1108, 1109, 1132, 1150, 1160, 1190, 1203, 1212, 1226, 1233, 1242, 1249, 1256, 1278, 1285, 1289, 1302, 1314, 1339, 1355, 1360, 1372, 1382, 1387, 1403, 1415, 1419, 1446, 1460, 1484, 1488, 1495, 1503, 1505, 1512, 1517, 1520, 1528, 1553, 1634, 1636, 1675, 2916, 2996, 3009, 3013, 3022, 3033, 3048, 3074, 3078, 3099, 3102, 3114, 3122, 3163, 3181, 3217, 3245, 3272, 3546, 3640
Zero-point energy: 915.4 kJ/mol
Entropy at 298.15 K (vibrations below 60 cm^-1 counted as 60): 556.9 J/(mol K)
Rotational constants (GHz): 0.774, 0.125, 0.121

## c1cc2c([nH]1)C[C@H](N[C@H]1C[C@]34CCC[C@H]3C[C@@H]14)NCNC2, C17H26N4

Vibrational wavenumbers, cm⁻¹: 14, 26, 61, 83, 99, 127, 141, 171, 200, 227, 244, 259, 276, 319, 332, 352, 357, 366, 388, 430, 461, 469, 476, 504, 536, 562, 616, 633, 640, 650, 676, 694, 712, 716, 751, 761, 772, 791, 803, 818, 839, 850, 858, 863, 888, 899, 918, 928, 934, 942, 984, 995, 1000, 1016, 1036, 1048, 1064, 1066, 1071, 1080, 1088, 1108, 1110, 1123, 1143, 1156, 1164, 1167, 1172, 1184, 1190, 1204, 1212, 1216, 1229, 1243, 1251, 1258, 1284, 1290, 1292, 1302, 1310, 1321, 1336, 1340, 1344, 1356, 1365, 1371, 1386, 1396, 1413, 1447, 1461, 1467, 1474, 1478, 1486, 1491, 1495, 1496, 1500, 1507, 1510, 1511, 1524, 1532, 1635, 2958, 2966, 2974, 2993, 3028, 3031, 3036, 3037, 3050, 3055, 3072, 3079, 3083, 3085, 3089, 3096, 3099, 3115, 3121, 3140, 3245, 3271, 3504, 3517, 3559, 3682
Zero-point energy: 1100.7 kJ/mol
Entropy at 298.15 K (vibrations below 60 cm^-1 counted as 60): 562.7 J/(mol K)
Rotational constants (GHz): 0.585, 0.183, 0.163